# Conformers, computed (gas phase, atoms numbered as in the SMILES, hydrogens last, machine-learned potential, ±0.004 eV)

## CO[C@@H]1[C@@H](NC(C)=O)NCC[C@@H]1/C=C/n1cnnc1

conformer  shape                                                                                                                                                      energy above the lowest (eV)
1          C1-O2-C3-C4 -82°; C3-C4-N5-C6 -83°; C4-N5-C6-C7 -175°; C11-C12-C13-C14 119°; C13-C14-N15-C16 4°; O2 on C3 axial; N5 on C4 axial; C13 on C12 equatorial     0.000
2          C1-O2-C3-C4 -80°; C3-C4-N5-C6 -85°; C4-N5-C6-C7 -173°; C11-C12-C13-C14 119°; C13-C14-N15-C16 -179°; O2 on C3 axial; N5 on C4 axial; C13 on C12 equatorial  0.002
3          C1-O2-C3-C4 -85°; C3-C4-N5-C6 -79°; C4-N5-C6-C7 -179°; C11-C12-C13-C14 115°; C13-C14-N15-C16 0°                                                            0.034
4          C1-O2-C3-C4 -85°; C3-C4-N5-C6 -82°; C4-N5-C6-C7 -174°; C11-C12-C13-C14 -3°; C13-C14-N15-C16 173°; O2 on C3 axial; N5 on C4 axial; C13 on C12 equatorial    0.042

## CO[C@@H]1[C@@H](NC(C)=O)NCC[C@@H]1/C=C\n1cnnc1

conformer  shape                                                                                                                                                     energy above the lowest (eV)
1          C1-O2-C3-C4 -76°; C3-C4-N5-C6 -70°; C4-N5-C6-C7 179°; C11-C12-C13-C14 133°; C13-C14-N15-C16 58°; O2 on C3 axial; N5 on C4 axial; C13 on C12 equatorial    0.000
2          C1-O2-C3-C4 -60°; C3-C4-N5-C6 -170°; C4-N5-C6-C7 179°; C11-C12-C13-C14 113°; C13-C14-N15-C16 125°; O2 on C3 axial; N5 on C4 axial; C13 on C12 equatorial  0.040
3          C1-O2-C3-C4 -73°; C3-C4-N5-C6 -81°; C4-N5-C6-C7 179°; C11-C12-C13-C14 113°; C13-C14-N15-C16 124°; O2 on C3 axial; N5 on C4 axial; C13 on C12 equatorial   0.077
4          C1-O2-C3-C4 -86°; C3-C4-N5-C6 -81°; C4-N5-C6-C7 -174°; C11-C12-C13-C14 -23°; C13-C14-N15-C16 -62°; O2 on C3 axial; N5 on C4 axial; C13 on C12 equatorial  0.194
5          C1-O2-C3-C4 -78°; C3-C4-N5-C6 62°; C4-N5-C6-C7 172°; C11-C12-C13-C14 119°; C13-C14-N15-C16 -147°                                                          0.203